**Calculated conformers (gas phase, atoms numbered as in the SMILES, hydrogens last, ±0.1 kcal/mol)**

NCCNS(=O)(=O)CO:

conformer: shape | ΔE (kcal/mol)
1: H10-N1-C2-C3 55°; N1-C2-C3-N4 52°; C2-C3-N4-S5 72°; C3-N4-S5-O6 4°; N4-S5-C8-O9 61°; hydrogen bond O9-H···N1 1.87 Å | 0.00
2: H10-N1-C2-C3 -173°; N1-C2-C3-N4 65°; C2-C3-N4-S5 -116°; C3-N4-S5-O6 -37°; N4-S5-C8-O9 44°; hydrogen bond O9-H···N1 1.90 Å | 0.26
3: H10-N1-C2-C3 -148°; N1-C2-C3-N4 -53°; C2-C3-N4-S5 -148°; C3-N4-S5-O6 176°; N4-S5-C8-O9 67° | 2.93
4: H10-N1-C2-C3 -62°; N1-C2-C3-N4 -62°; C2-C3-N4-S5 135°; C3-N4-S5-O6 -170°; N4-S5-C8-O9 -65° | 3.14

NCCNS(=O)(=O)Cc1ccccc1:

1: H15-N1-C2-C3 -161°; N1-C2-C3-N4 56°; C2-C3-N4-S5 90°; C3-N4-S5-O6 -148°; N4-S5-C8-C9 -57° | 0.00
2: H15-N1-C2-C3 -168°; N1-C2-C3-N4 58°; C2-C3-N4-S5 -179°; C3-N4-S5-O6 148°; N4-S5-C8-C9 54° | 0.12
3: H15-N1-C2-C3 90°; N1-C2-C3-N4 -48°; C2-C3-N4-S5 -63°; C3-N4-S5-O6 -39°; N4-S5-C8-C9 -56° | 1.48
4: H15-N1-C2-C3 -55°; N1-C2-C3-N4 63°; C2-C3-N4-S5 -172°; C3-N4-S5-O6 -146°; N4-S5-C8-C9 -55° | 1.88
5: H15-N1-C2-C3 170°; N1-C2-C3-N4 -179°; C2-C3-N4-S5 -84°; C3-N4-S5-O6 148°; N4-S5-C8-C9 57° | 2.20

NCCS(=O)(=O)NCN:

1: H10-N1-C2-C3 -176°; N1-C2-C3-S4 -80°; C2-C3-S4-O5 58°; C3-S4-N7-C8 -97°; S4-N7-C8-N9 -73°; hydrogen bond N1-H···O5 2.27 Å | 0.00
2: H10-N1-C2-C3 -77°; N1-C2-C3-S4 79°; C2-C3-S4-O5 51°; C3-S4-N7-C8 -79°; S4-N7-C8-N9 139° | 2.42
3: H10-N1-C2-C3 176°; N1-C2-C3-S4 78°; C2-C3-S4-O5 -175°; C3-S4-N7-C8 95°; S4-N7-C8-N9 -179°; hydrogen bond N1-H···O6 2.24 Å | 2.67
4: H10-N1-C2-C3 -179°; N1-C2-C3-S4 -78°; C2-C3-S4-O5 65°; C3-S4-N7-C8 98°; S4-N7-C8-N9 -170° | 2.82
5: H10-N1-C2-C3 -166°; N1-C2-C3-S4 66°; C2-C3-S4-O5 43°; C3-S4-N7-C8 -174°; S4-N7-C8-N9 174°; hydrogen bond N7-H···N1 2.16 Å | 2.93